## Computed effects of one substituent (gas phase, 298.15 K, ±2 kJ/mol)

### Bond dissociation enthalpy

substituent: molecule; product; bond dissociation enthalpy (kJ/mol)
- chloromethyl: COCNC(=O)NCCl; COCN[C]=O + [NH]CCl; 396.7
- propargyl: C#CCNC(=O)NCOC; C#CC[NH] + COCN[C]=O; 396.8
- 2-oxopropyl: COCNC(=O)NCC(C)=O; COCN[C]=O + CC(=O)C[NH]; 396.8
- ethyl: CCNC(=O)NCOC; CC[NH] + COCN[C]=O; 397.4
- benzyl: COCNC(=O)NCc1ccccc1; COCN[C]=O + [NH]Cc1ccccc1; 397.9
- aminomethyl: COCNC(=O)NCN; COCN[C]=O + [NH]CN; 400.4
- carboxymethyl: COCNC(=O)NCC(=O)O; COCN[C]=O + [NH]CC(=O)O; 400.5
- cyanomethyl: COCNC(=O)NCC#N; COCN[C]=O + N#CC[NH]; 400.9
- H: COCNC(N)=O; COCN[C]=O + [NH2]; 408.3
- silyl: COCNC(=O)N[SiH3]; COCN[C]=O + [NH][SiH3]; 434.9

- trimethylsilyl: C#Cc1cccc([Si](C)(C)C)c1; C#Cc1[c]ccc([Si](C)(C)C)c1 + [H]; 475.8
- H: C#Cc1ccccc1; C#Cc1[c]cccc1 + [H]; 476.7
- methoxycarbonyl: C#Cc1cccc(C(=O)OC)c1; C#Cc1[c]ccc(C(=O)OC)c1 + [H]; 477.4
- carboxy: C#Cc1cccc(C(=O)O)c1; C#Cc1[c]ccc(C(=O)O)c1 + [H]; 477.6
- isopropyl: C#Cc1cccc(C(C)C)c1; C#Cc1[c]ccc(C(C)C)c1 + [H]; 477.7
- hydroxymethyl: C#Cc1cccc(CO)c1; C#Cc1[c]ccc(CO)c1 + [H]; 477.8
- ethyl: C#Cc1cccc(CC)c1; C#Cc1[c]ccc(CC)c1 + [H]; 477.8
- propargyl: C#CCc1cccc(C#C)c1; C#CCc1cc[c]c(C#C)c1 + [H]; 478.1
- isopropenyl: C#Cc1cccc(C(=C)C)c1; C#Cc1[c]ccc(C(=C)C)c1 + [H]; 478.1
- phenyl: C#Cc1cccc(-c2ccccc2)c1; C#Cc1[c]ccc(-c2ccccc2)c1 + [H]; 478.2
- trifluoromethyl: C#Cc1cccc(C(F)(F)F)c1; C#Cc1[c]ccc(C(F)(F)F)c1 + [H]; 478.7
- methylthio: C#Cc1cccc(SC)c1; C#Cc1[c]ccc(SC)c1 + [H]; 479.7

### Esterification with methanol with CO

substituent: molecule; product; reaction enthalpy (kJ/mol)
- difluoromethyl: O=C(O)C(NF)C(F)F; COC(=O)C(NF)C(F)F + O; -24.5
- methoxy: COC(NF)C(=O)O; COC(=O)C(NF)OC + O; -23.5
- phenyl: O=C(O)C(NF)c1ccccc1; COC(=O)C(NF)c1ccccc1 + O; -23.3
- dihydroxyboryl: O=C(O)C(NF)B(O)O; COC(=O)C(NF)B(O)O + O; -22.9
- H: O=C(O)CNF; COC(=O)CNF + O; -22.5
- cyclobutyl: O=C(O)C(NF)C1CCC1; COC(=O)C(NF)C1CCC1 + O; -18.3